## Reaction enthalpies from bond strengths, calculated (gas phase, 298.15 K, bond dissociation enthalpies in kJ/mol, machine-learned potential, ±2 kJ/mol)

Sc1cc(Cc2ccccc2)no1 + chlorine (ClCl) → hydrogen chloride (Cl) + Sc1cc(Cc2cccc(Cl)c2)no1: ΔH -123 kJ/mol
  broken: H-C in Sc1cc(Cc2ccccc2)no1 471, Cl-Cl in chlorine (ClCl) 242
  formed: H-Cl in hydrogen chloride (Cl) 431, C-Cl in Sc1cc(Cc2cccc(Cl)c2)no1 405

Sc1cc(Cc2ccccc2)on1 + hydrogen fluoride (F) → Fc1cc(S)no1 + toluene (Cc1ccccc1): ΔH 73 kJ/mol
  broken: C-C in Sc1cc(Cc2ccccc2)on1 418, F-H in hydrogen fluoride (F) 570
  formed: C-F in Fc1cc(S)no1 540, C-H in toluene (Cc1ccccc1) 375